Calculated geometry (isolated molecules, Å, at the energy minimum):

36
C17H14N4O
C 0.396 -0.161 -3.651
C -1.203 0.345 1.725
H 0.661 -0.109 -1.497
N -0.144 0.128 2.613
H 2.815 -0.567 7.321
C -3.447 0.831 1.140
C -0.082 0.001 -2.278
N -0.830 0.230 0.456
C 2.414 -0.445 4.170
H 3.344 -0.609 -5.291
H -4.468 1.064 1.406
N 3.248 -0.639 5.237
C 1.768 -0.328 -3.866
H 2.780 -0.514 3.160
C 2.280 -0.484 -5.148
H -3.799 0.853 -0.988
H -2.125 0.409 -2.632
C -0.159 0.124 3.976
C 0.055 -0.321 -6.044
H 2.435 -0.331 -3.014
H -0.617 -0.324 -6.891
N 1.208 -0.199 5.969
O -1.144 0.342 4.666
C -1.340 0.273 -1.898
C -2.504 0.646 2.137
H 0.418 -0.030 6.568
C 1.425 -0.481 -6.243
C -0.454 -0.164 -4.764
C 2.485 -0.483 6.300
H 0.724 -0.079 2.146
C -3.079 0.714 -0.194
C -1.753 0.410 -0.501
H -1.521 -0.051 -4.631
H 1.818 -0.604 -7.242
H -2.740 0.723 3.184
C 1.137 -0.169 4.601

Structure: O=C(Nc1cccc(/C=C/c2ccccc2)n1)c1cnc[nH]1

36
C14H17NO2S2
C 1.226 0.052 -0.045
N -0.086 -0.133 -0.523
H 3.776 0.921 3.625
S -4.140 -2.026 -2.820
S -0.043 1.866 4.580
O -3.873 0.641 -3.042
C 2.723 0.941 3.340
H -1.832 -1.981 -3.520
H -3.766 -0.579 -4.692
C 2.360 -0.068 -0.849
O 0.242 -0.557 -2.746
H -1.956 0.547 -3.816
H 2.347 -0.966 4.400
H 0.267 -0.392 5.437
H -5.375 -0.352 -3.951
C -2.357 -1.870 -2.571
H -0.972 1.675 5.519
H -2.221 1.590 -2.405
C -2.009 -0.518 -1.950
C 3.608 0.133 -0.272
H -2.516 -0.426 -0.987
C 1.358 0.366 1.307
C 0.780 0.326 4.815
C 3.741 0.449 1.075
H -0.811 -0.028 0.166
C 1.945 0.026 4.235
C -2.471 0.630 -2.853
C 2.609 0.571 1.877
H 4.722 0.604 1.504
C -0.502 -0.411 -1.793
H 2.258 -0.314 -1.892
H -2.059 -2.689 -1.918
H 0.470 0.450 1.926
H 2.380 1.970 3.478
H 4.491 0.038 -0.889
C -4.316 -0.485 -3.750

Structure: O=C(Nc1cccc(C/C=C\S)c1)[C@H]1COCSC1

35
C15H15N3O2
C 3.272 0.574 -2.440
C -2.173 -0.786 -0.632
C 2.059 1.342 -0.079
N -1.571 0.020 1.689
H 4.350 2.010 1.541
H -4.804 -2.008 -0.025
C -3.814 -2.429 0.164
N -2.671 -1.021 3.536
H 1.582 1.651 0.844
H 3.743 0.277 -3.367
H 1.433 -0.455 -2.885
H -3.940 -3.497 0.331
H -2.079 -2.887 -1.056
C -2.251 -0.780 0.875
C -3.176 -1.719 1.323
N 0.051 0.188 -0.629
H -0.265 0.501 0.283
H -4.045 -2.510 3.138
H -2.775 0.056 -0.994
O 3.315 3.680 1.155
O -0.576 -1.183 -2.355
C 3.968 1.368 -1.535
C 1.971 0.158 -2.183
H -3.343 -2.080 -1.964
C 1.361 0.548 -0.989
C 4.096 2.601 0.662
C -0.806 -0.630 -1.294
C -2.850 -2.120 -0.998
C 3.361 1.754 -0.343
C -3.354 -1.806 2.690
H -1.279 0.483 3.676
H 4.978 1.690 -1.754
H 5.029 2.960 0.221
C -1.825 -0.153 2.994
H 3.027 4.199 0.401

Structure: O=C(Nc1cccc(CO)c1)[C@H]1CCc2cncnc21

23
C10H8ClN3O
H 0.603 0.990 -0.298
C 2.461 -2.780 1.838
H -0.746 -2.277 0.809
N 0.112 0.146 -0.041
C 0.849 -0.862 0.589
Cl 4.662 -1.220 1.711
C 0.298 -2.082 0.986
H -3.476 3.534 -2.414
N -2.742 2.991 -1.998
H 2.641 0.339 0.514
O -2.006 -0.747 -0.153
H -3.793 1.192 -1.443
C 1.114 -3.022 1.604
H 0.686 -3.965 1.911
C -1.212 0.154 -0.365
C -2.868 1.736 -1.467
N -0.731 2.440 -1.273
C 2.203 -0.602 0.816
C -1.442 3.370 -1.858
H 3.093 -3.512 2.319
H -1.079 4.324 -2.197
C 2.986 -1.560 1.435
C -1.615 1.412 -1.025

Structure: O=C(Nc1cccc(Cl)c1)c1c[nH]cn1

39
C13H19ClN4O2
H 2.239 0.381 -2.818
C 1.322 2.032 1.934
C -0.664 1.943 3.047
C -2.218 -1.520 -1.854
H 3.044 2.015 0.838
H -1.760 -1.923 -2.759
O 1.635 -0.004 -3.471
N 0.036 1.683 1.952
O 2.705 0.869 -1.148
N 0.558 -1.546 -1.481
H -0.986 -3.892 0.408
H 1.163 -2.851 0.015
H 1.629 3.409 5.000
H 1.533 -1.545 -1.741
C 1.182 2.923 4.145
H -0.623 -3.894 -1.315
H -0.793 2.739 5.034
H 0.060 -1.610 0.581
H 2.985 2.937 2.975
N 0.493 0.723 -0.567
C 0.334 0.277 -3.023
C 1.770 1.075 -0.378
H -1.771 -0.034 -0.389
H -2.585 -2.102 0.172
C -1.518 -0.229 -1.435
C 0.011 -0.230 -1.607
H -2.956 -3.349 -0.997
C 1.940 2.665 3.023
C -0.886 -3.251 -0.472
C -0.164 2.557 4.178
Cl -2.323 1.456 3.004
H -3.253 -1.277 -2.099
C -2.226 -2.577 -0.747
H -1.907 0.621 -2.001
H 0.114 1.350 -3.054
C 0.273 -2.284 -0.260
H -0.343 -0.234 -3.707
N 2.071 1.763 0.807
H -0.123 0.932 0.209

Structure: O=C(Nc1cccc(Cl)n1)N[C@]1(CO)CCCCCN1

35
C13H12F4N4O2
C -2.382 1.603 1.023
F 2.799 -2.210 -2.121
C 0.958 -1.410 -0.889
C 2.331 1.179 0.281
N -0.888 -0.673 0.527
H -3.570 3.830 -0.896
N -1.260 2.343 0.695
N -2.358 0.499 1.870
F 1.254 -0.327 -2.949
H 3.352 1.381 0.604
C 1.169 -0.089 -1.611
H -0.807 -3.140 1.444
C -1.664 3.290 -0.114
C 0.815 -3.947 0.301
C -0.067 -2.952 0.686
C 1.789 -3.704 -0.656
H 2.501 -4.451 -0.969
C 0.000 -1.676 0.115
C 2.385 0.687 -1.164
H 0.742 -4.923 0.758
H -0.913 0.155 -0.040
O 1.615 2.385 0.430
H 3.244 0.030 -1.302
H 0.683 2.199 0.611
O -1.515 -1.460 2.603
N -3.008 3.226 -0.324
F -4.728 1.821 0.370
C 1.833 -2.446 -1.217
H -2.754 0.574 2.791
F 0.056 0.717 -1.491
C -3.453 2.146 0.380
H 1.937 0.396 0.937
H -1.034 4.028 -0.576
H 2.498 1.542 -1.830
C -1.560 -0.625 1.724

Structure: O=C(Nc1cccc(F)c1C(F)(F)CCO)Nc1nc[nH]c1F